Calculated conformers of COc1cccc(Cc2ccccc2)c1B(O)O (gas phase, atoms numbered as in the SMILES, hydrogens last, from a machine-learned potential, ±0.004 eV)

conformer: shape | relative energy (eV)
1: C1-O2-C3-C4 -2°; C6-C7-C8-C9 -106°; C7-C8-C9-C10 41°; C7-C15-B16-O17 -160°; C15-B16-O17-H32 -7° | 0.000
2: C1-O2-C3-C4 -1°; C6-C7-C8-C9 77°; C7-C8-C9-C10 -139°; C7-C15-B16-O17 17°; C15-B16-O17-H32 178° | 0.027
3: C1-O2-C3-C4 3°; C6-C7-C8-C9 -121°; C7-C8-C9-C10 44°; C7-C15-B16-O17 63°; C15-B16-O17-H32 -176° | 0.263
4: C1-O2-C3-C4 -1°; C6-C7-C8-C9 69°; C7-C8-C9-C10 62°; C7-C15-B16-O17 87°; C15-B16-O17-H32 179° | 0.297